Geometry (computed, isolated molecules, Å, at the energy minimum)

47
C13H24N6O2S2
H -0.46 3.48 -0.81
H 1.60 -0.93 2.25
C 1.05 -3.42 -0.45
H 3.88 -0.11 1.98
C 1.78 1.81 -0.83
C -0.48 0.59 1.74
C -0.04 0.23 0.31
N -4.21 0.39 -2.11
C 2.62 2.35 0.31
C 0.27 -2.34 0.27
H -0.11 1.24 -1.55
O -2.47 -0.30 -3.71
H 0.58 -4.39 -0.33
H 1.79 2.56 -1.63
H 0.02 3.11 0.84
H 2.24 3.32 0.63
C -0.44 2.70 -0.05
H -4.96 0.08 -1.51
O -4.46 -1.74 -3.29
N 2.61 1.47 1.47
S -2.17 2.33 0.34
N -1.28 -1.89 -1.55
C 0.31 1.47 -0.56
H 3.14 1.90 2.21
H -0.96 -0.11 -0.16
H -2.07 1.73 2.67
H -2.63 0.41 1.64
H 1.10 -3.19 -1.52
N -3.13 -1.81 -0.30
C -2.58 -1.61 -1.52
H 3.66 0.09 0.25
C 0.96 -0.94 0.20
H 3.63 2.51 -0.08
H 1.42 -0.90 -0.79
H 0.09 -2.61 1.31
H 2.59 -1.92 1.21
C 2.07 -0.96 1.27
H -0.52 -0.32 2.35
N -2.15 -2.22 0.46
N -1.07 -2.27 -0.30
H 2.27 0.93 -1.26
C 3.13 0.13 1.21
H 2.07 -3.48 -0.06
H 0.25 1.25 2.20
S -3.46 -0.84 -2.84
H -3.58 1.04 -1.65
C -1.88 1.19 1.74
SMILES: C[C@@H]([C@@H]1CCNCC[C@@H]2CSCC[C@@H]21)n1nnc(S(N)(=O)=O)n1

47
C13H24N6O2S2
H -1.02 -3.60 -1.40
H -0.69 -2.17 -2.38
S 1.45 2.07 3.20
C -0.08 -2.00 -0.32
N -1.39 -1.60 0.20
C 0.85 2.55 1.57
H -6.41 -0.72 0.98
N -2.23 -0.86 -0.49
H 3.96 -0.59 -1.95
H -6.31 -0.93 -0.71
C 2.21 -1.17 -0.89
H 3.56 0.53 -0.68
H 2.71 -1.63 -0.04
H 0.86 -1.42 2.11
C 0.80 -0.74 -0.51
C 1.24 -0.41 1.99
C 0.95 2.21 -0.92
C 0.81 0.38 3.22
H 1.76 2.68 -2.84
C -3.20 -0.68 0.40
C 0.70 0.21 0.69
H 0.33 -2.63 0.47
C 1.31 1.61 0.45
S -4.64 0.29 0.09
N -2.95 -1.28 1.58
H -0.28 0.41 3.29
H 1.25 3.55 1.40
H 2.14 -1.95 -1.65
H 1.20 -0.07 4.13
H 1.80 0.36 -2.99
H 0.62 -3.27 -1.92
H 2.39 1.54 0.54
C -0.30 -2.81 -1.59
N -1.79 -1.87 1.43
H 0.36 -0.23 -1.37
N 2.51 0.82 -2.44
H -0.24 2.63 1.58
O -4.54 0.74 -1.26
N -5.83 -0.81 0.16
H 0.75 3.28 -0.79
H -0.37 0.40 0.85
C 3.13 -0.08 -1.48
H 0.02 1.78 -1.30
H 2.95 2.63 -1.57
C 2.07 2.12 -1.97
O -4.77 1.17 1.19
H 2.33 -0.46 1.95
SMILES: C[C@@H]([C@@H]1CCNCC[C@H]2CSCC[C@@H]21)n1nnc(S(N)(=O)=O)n1